# Reaction enthalpies from bond strengths (computed, isolated molecules, 298.15 K, bond dissociation enthalpies in kcal/mol, ±0.5 kcal/mol)

N#CC(O)(CS)C1CCC1 + F -> FC1CCC1 + N#CC(O)CS; broken C-C in N#CC(O)(CS)C1CCC1 81.7, F-H in F 136.3; formed C-F in FC1CCC1 116.7, C-H in N#CC(O)CS 87.0; ΔH 218.0 - 203.7 = 14.3 kcal/mol